Isomers, calculated (isolated molecules, 298.15 K):

C7H4F3N5O2 (±3 kJ/mol):

isomer: ΔH relative to the lowest isomer listed (kJ/mol)
O=C(c1cnc(OC(F)(F)F)[nH]1)c1nnc[nH]1: 0
O=C(c1c[nH]cn1)N(c1cnno1)C(F)(F)F: 154
O=C(Nc1nnon1)n1ccc(C(F)(F)F)c1: 212

C17H27N3O3 (±1.4 kJ/mol):

O=C(N[C@@H]1CC[C@@H](NCN2CCCCOC2)CC1)c1ccco1: 0
O=C(N[C@@H]1CC[C@H](NCN2CCCCOC2)CC1)c1ccco1: 6

C10H15NO2 (±1 kJ/mol):

C=CC[C@H](C=C)C[C@@H](C=C)[N+](=O)[O-]: 0
C=CC[C@H](C=C)C[C@H](C=C)[N+](=O)[O-]: 4

C13H17N (±3 kJ/mol):

NCC/C=C\c1cccc(C2CC2)c1: 0
NCc1cccc(/C=C/CC2CC2)c1: 5
C=Cc1cccc(/C=C/CN(C)C)c1: 11
C=CC/C=C/c1cccc(N(C)C)c1: 15
CN(C)/C=C/c1cccc(C2CC2)c1: 23

C10H16N2O (±2 kJ/mol):

Cc1cnc(NC(C)(C)C)c(O)c1: 0
CCOc1ccnc(C(C)(C)C)n1: 5
CC(C)[C@H]1CNc2cn(CO)cc21: 114
COc1c(CN)cccc1N(C)C: 131

C5H10Cl2O2 (±0.8 kJ/mol):

O[C@H](CCl)[C@H](O)CCCl: 0
O[C@@H](CCCl)[C@H](O)CCl: 4

C3H10BO5P (±1.9 kJ/mol):

CO[P@](C)(=O)OCB(O)O: 0
COP(OC)OCB(O)O: 172

C7H14N3O2PS (±1 kJ/mol):

CN[C@](O)([C@H](O)c1csnn1)P(C)C: 0
CN[C@](O)([C@@H](O)c1csnn1)P(C)C: 1